**Conformers of C/C(=C/N(CC1CCSCC1)[C@H]1CSCO1)c1ccccc1, computed (gas phase, atoms numbered as in the SMILES, hydrogens last, from a machine-learned potential, ±0.004 eV)**

conformer: shape | relative energy (eV)
- 1: C2-C3-N4-C5 -35°; C3-N4-C5-C6 -47°; N4-C5-C6-C7 165°; C3-N4-C12-C13 -60°; C1-C2-C17-C18 -50°; C5 on C6 equatorial | 0.000
- 2: C2-C3-N4-C5 -75°; C3-N4-C5-C6 159°; N4-C5-C6-C7 179°; C3-N4-C12-C13 -59°; C1-C2-C17-C18 -61°; C5 on C6 equatorial | 0.015
- 3: C2-C3-N4-C5 -43°; C3-N4-C5-C6 -44°; N4-C5-C6-C7 175°; C3-N4-C12-C13 -59°; C1-C2-C17-C18 -50°; C5 on C6 axial | 0.060
- 4: C2-C3-N4-C5 168°; C3-N4-C5-C6 -92°; N4-C5-C6-C7 -70°; C3-N4-C12-C13 156°; C1-C2-C17-C18 -52°; C5 on C6 axial | 0.148
- 5: C2-C3-N4-C5 -71°; C3-N4-C5-C6 159°; N4-C5-C6-C7 -59°; C3-N4-C12-C13 -60°; C1-C2-C17-C18 -64° | 0.246